# Geometry (computed, isolated molecules, Å, at the energy minimum)

## N=C(CO)CCCO, C5H11NO2

19
N=C(CO)CCCO C5H11NO2
H 0.585 -3.108 -2.562
H 0.540 -2.300 0.382
O -0.372 0.290 2.741
H 1.220 1.441 1.060
H 1.147 -0.870 -2.391
H 0.449 1.231 -1.371
O 0.470 -2.709 -1.699
C -0.741 1.370 1.919
H -1.769 1.253 1.548
C 0.192 1.608 0.733
H -0.607 -1.083 -2.422
N 0.358 -1.318 0.583
H 0.112 2.661 0.454
H -0.730 2.254 2.556
C -0.101 0.799 -0.530
H -0.102 -0.433 2.149
C 0.302 -1.318 -1.859
C 0.206 -0.672 -0.499
H -1.159 0.904 -0.792

Rotational constants (GHz): 4.361, 1.052, 0.886

## N=C(CO)CF, C3H6FNO

12
N=C(CO)CF C3H6FNO
N 0.353 0.564 1.390
O -0.455 -1.934 1.203
H 0.896 0.625 -1.724
H 0.650 1.537 1.407
H -0.166 -1.312 1.886
C 0.085 0.187 0.210
C 0.188 1.052 -1.014
H -1.346 -1.219 -0.500
C -0.371 -1.231 -0.002
H 0.330 -1.727 -0.683
F 0.622 2.315 -0.676
H -0.786 1.142 -1.497

Rotational constants (GHz): 9.612, 1.997, 1.689

## N=C(CO)Cc1ccc(F)cc1, C9H10FNO

22
N=C(CO)Cc1ccc(F)cc1 C9H10FNO
C 0.370 -1.178 -0.122
C -0.539 -1.080 -1.328
H 1.362 -1.472 -0.472
H -0.950 -3.154 -1.563
F 0.610 3.599 2.813
H 0.374 -2.553 -2.554
C -0.472 0.347 1.693
H -1.136 1.743 3.206
C 1.429 1.043 0.405
H 0.013 -2.002 0.500
C 0.558 2.454 2.116
C -0.631 -2.314 -2.188
H 2.152 0.857 -0.378
H -1.237 -0.384 1.918
H -1.097 0.714 -1.050
C 1.491 2.234 1.120
H -1.832 -1.236 -3.186
H 2.245 2.980 0.917
N -1.223 -0.071 -1.685
O -1.513 -2.147 -3.261
C 0.454 0.086 0.683
C -0.428 1.532 2.419

Rotational constants (GHz): 2.958, 0.384, 0.380

## N=C(CO)Cc1ccco1, C7H9NO2

19
N=C(CO)Cc1ccco1 C7H9NO2
H -1.080 1.554 0.065
N 0.052 -0.851 1.632
H -0.233 -1.410 0.830
C -0.691 -1.470 -2.711
C 0.650 -1.340 -2.582
O 0.731 0.678 3.658
H -0.169 2.124 2.513
H 1.516 1.796 2.120
C -0.229 0.032 -1.120
O 0.953 -0.432 -1.615
C 0.150 0.379 1.338
C -0.138 1.009 -0.010
H -1.206 -2.114 -3.400
H -2.311 -0.398 -1.561
H 1.487 -1.795 -3.077
H 0.576 -0.260 3.473
H 0.635 1.749 -0.228
C -1.267 -0.573 -1.752
C 0.576 1.324 2.429

Rotational constants (GHz): 4.124, 0.642, 0.638